# Calculated acidities (gas phase, 298.15 K, machine-learned potential, ±2 kJ/mol)

## CSCOC(=O)CSC

ion formed	atom	deprotonation enthalpy (kJ/mol)
CS[CH-]C(=O)OCSC	C	1480.4

## CSCOC(=O)C[N+](=O)[O-]

ion formed	atom	deprotonation enthalpy (kJ/mol)
CSCOC(=O)[CH-][N+](=O)[O-]	C	1393.6